Conformers (calculated, gas phase, atoms numbered as in the SMILES, hydrogens last, machine-learned potential, ±0.1 kcal/mol)

C=C[C@@H](CC#N)C[C@@H](C=C)OC

conformer,shape,relative energy (kcal/mol)
1,C1-C2-C3-C4 -4°; C2-C3-C4-C5 73°; C2-C3-C7-C8 -179°; C3-C7-C8-C9 -173°; C7-C8-C9-C10 -115°,0.00
2,C1-C2-C3-C4 118°; C2-C3-C4-C5 67°; C2-C3-C7-C8 178°; C3-C7-C8-C9 -52°; C7-C8-C9-C10 128°,0.19
3,C1-C2-C3-C4 -7°; C2-C3-C4-C5 -176°; C2-C3-C7-C8 -52°; C3-C7-C8-C9 178°; C7-C8-C9-C10 -117°,0.80
4,C1-C2-C3-C4 118°; C2-C3-C4-C5 64°; C2-C3-C7-C8 171°; C3-C7-C8-C9 -57°; C7-C8-C9-C10 114°,0.88
5,C1-C2-C3-C4 -7°; C2-C3-C4-C5 -63°; C2-C3-C7-C8 175°; C3-C7-C8-C9 -172°; C7-C8-C9-C10 -117°,1.41

C=C[C@@H](CC#N)C[C@H](C=C)OC

conformer,shape,relative energy (kcal/mol)
1,C1-C2-C3-C4 120°; C2-C3-C4-C5 -178°; C2-C3-C7-C8 62°; C3-C7-C8-C9 179°; C7-C8-C9-C10 120°,0.00
2,C1-C2-C3-C4 117°; C2-C3-C4-C5 68°; C2-C3-C7-C8 -178°; C3-C7-C8-C9 -56°; C7-C8-C9-C10 125°,0.92
3,C1-C2-C3-C4 115°; C2-C3-C4-C5 62°; C2-C3-C7-C8 153°; C3-C7-C8-C9 179°; C7-C8-C9-C10 116°,0.94
4,C1-C2-C3-C4 -10°; C2-C3-C4-C5 -175°; C2-C3-C7-C8 54°; C3-C7-C8-C9 173°; C7-C8-C9-C10 118°,1.03
5,C1-C2-C3-C4 -8°; C2-C3-C4-C5 70°; C2-C3-C7-C8 55°; C3-C7-C8-C9 173°; C7-C8-C9-C10 117°,1.19

C=C[C@@H](CC#N)C[C@H](C=C)SC

conformer,shape,relative energy (kcal/mol)
1,C1-C2-C3-C4 118°; C2-C3-C4-C5 68°; C2-C3-C7-C8 -178°; C3-C7-C8-C9 -55°; C7-C8-C9-C10 130°,0.00
2,C1-C2-C3-C4 113°; C2-C3-C4-C5 -61°; C2-C3-C7-C8 175°; C3-C7-C8-C9 -57°; C7-C8-C9-C10 129°,1.01
3,C1-C2-C3-C4 -114°; C2-C3-C4-C5 -57°; C2-C3-C7-C8 72°; C3-C7-C8-C9 -165°; C7-C8-C9-C10 128°,1.27
4,C1-C2-C3-C4 121°; C2-C3-C4-C5 63°; C2-C3-C7-C8 63°; C3-C7-C8-C9 -173°; C7-C8-C9-C10 -138°,1.48
5,C1-C2-C3-C4 120°; C2-C3-C4-C5 63°; C2-C3-C7-C8 60°; C3-C7-C8-C9 -172°; C7-C8-C9-C10 -1°,1.84

C=C[C@@H](CC#N)C[C@@H](C=C)c1ccc(OC)cc1

conformer,shape,relative energy (kcal/mol)
1,C1-C2-C3-C4 118°; C2-C3-C4-C5 -177°; C2-C3-C7-C8 67°; C3-C7-C8-C9 64°; C7-C8-C9-C10 -118°,0.00
2,C1-C2-C3-C4 -5°; C2-C3-C4-C5 73°; C2-C3-C7-C8 179°; C3-C7-C8-C9 -180°; C7-C8-C9-C10 129°,0.09
3,C1-C2-C3-C4 -5°; C2-C3-C4-C5 73°; C2-C3-C7-C8 179°; C3-C7-C8-C9 -176°; C7-C8-C9-C10 -111°,0.51
4,C1-C2-C3-C4 -5°; C2-C3-C4-C5 73°; C2-C3-C7-C8 176°; C3-C7-C8-C9 -177°; C7-C8-C9-C10 2°,0.52
5,C1-C2-C3-C4 113°; C2-C3-C4-C5 -64°; C2-C3-C7-C8 63°; C3-C7-C8-C9 62°; C7-C8-C9-C10 -117°,0.58

C=C[C@@H](CC#N)C[C@H](C=C)c1ccc(OC)cc1

conformer,shape,relative energy (kcal/mol)
1,C1-C2-C3-C4 120°; C2-C3-C4-C5 -176°; C2-C3-C7-C8 65°; C3-C7-C8-C9 -180°; C7-C8-C9-C10 114°,0.00
2,C1-C2-C3-C4 117°; C2-C3-C4-C5 63°; C2-C3-C7-C8 65°; C3-C7-C8-C9 -177°; C7-C8-C9-C10 115°,0.31
3,C1-C2-C3-C4 -10°; C2-C3-C4-C5 -172°; C2-C3-C7-C8 63°; C3-C7-C8-C9 177°; C7-C8-C9-C10 115°,1.21
4,C1-C2-C3-C4 -6°; C2-C3-C4-C5 72°; C2-C3-C7-C8 156°; C3-C7-C8-C9 -172°; C7-C8-C9-C10 114°,1.66
5,C1-C2-C3-C4 -6°; C2-C3-C4-C5 71°; C2-C3-C7-C8 64°; C3-C7-C8-C9 -179°; C7-C8-C9-C10 -1°,1.97

C=C[C@@H](CC(=O)O)C[C@@H](C=C)C(=O)O

conformer,shape,relative energy (kcal/mol)
1,C1-C2-C3-C4 119°; C2-C3-C4-C5 -167°; C3-C4-C5-O6 15°; C4-C5-O7-H21 -178°; C2-C3-C8-C9 59°,0.00
2,C1-C2-C3-C4 123°; C2-C3-C4-C5 -156°; C3-C4-C5-O6 29°; C4-C5-O7-H21 -177°; C2-C3-C8-C9 179°,0.49
3,C1-C2-C3-C4 117°; C2-C3-C4-C5 66°; C3-C4-C5-O6 15°; C4-C5-O7-H21 -177°; C2-C3-C8-C9 -180°,1.40
4,C1-C2-C3-C4 122°; C2-C3-C4-C5 -62°; C3-C4-C5-O6 123°; C4-C5-O7-H21 180°; C2-C3-C8-C9 -56°,1.58
5,C1-C2-C3-C4 119°; C2-C3-C4-C5 -169°; C3-C4-C5-O6 10°; C4-C5-O7-H21 -178°; C2-C3-C8-C9 64°,1.86